Molecules relaxed and distorted, computed positions (Å). Atoms in the order of the SMILES, hydrogens last

C=C(C)COC(=O)OCc1ccc(N)cc1

Relaxed:
atom	x (Å)	y (Å)	z (Å)
C1	-1.09	3.32	-3.34
C2	-1.65	2.13	-3.14
C3	-2.16	1.27	-4.25
C4	-1.83	1.61	-1.75
O5	-1.20	0.31	-1.68
C6	-1.32	-0.28	-0.50
O7	-1.88	0.17	0.47
O8	-0.72	-1.47	-0.57
C9	-0.65	-2.19	0.68
C10	0.49	-1.73	1.53
C11	0.29	-0.82	2.57
C12	1.36	-0.37	3.34
C13	2.65	-0.83	3.09
N14	3.73	-0.34	3.82
C15	2.85	-1.74	2.04
C16	1.78	-2.18	1.28
H17	-0.72	3.91	-2.51
H18	-0.99	3.74	-4.33
H19	-2.02	1.75	-5.21
H20	-3.22	1.05	-4.11
H21	-1.64	0.31	-4.26
H22	-2.89	1.49	-1.51
H23	-1.37	2.26	-1.01
H24	-1.60	-2.08	1.20
H25	-0.52	-3.23	0.37
H26	-0.71	-0.45	2.76
H27	1.19	0.34	4.13
H28	3.49	0.00	4.73
H29	4.53	-0.96	3.85
H30	3.85	-2.10	1.84
H31	1.96	-2.89	0.48

9.47 eV higher:
atom	x (Å)	y (Å)	z (Å)
C1	-1.10	3.28	-3.29
C2	-1.81	2.13	-3.12
C3	-2.20	1.32	-4.44
C4	-1.83	1.51	-1.58
O5	-1.08	0.29	-1.69
C6	-1.40	-0.17	-0.44
O7	-1.91	0.06	0.49
O8	-0.66	-1.53	-0.65
C9	-0.55	-2.29	0.75
C10	0.49	-1.79	1.48
C11	0.21	-0.80	2.48
C12	1.21	-0.38	3.33
C13	2.61	-0.73	3.16
N14	3.65	-0.36	3.81
C15	2.94	-1.75	2.10
C16	1.75	-2.14	1.32
H17	-0.76	3.92	-2.48
H18	-0.91	3.61	-4.41
H19	-2.13	1.69	-5.17
H20	-3.21	1.08	-4.15
H21	-1.61	0.23	-4.26
H22	-2.84	1.49	-1.49
H23	-1.42	2.30	-1.02
H24	-1.54	-2.13	1.17
H25	-0.50	-3.23	0.38
H26	-0.61	-0.47	2.75
H27	1.31	0.37	4.13
H28	3.44	-0.03	4.76
H29	4.58	-0.93	3.95
H30	3.93	-2.12	1.79
H31	1.91	-2.72	0.60

O=C(O)C1(S)COOC1

1.88 eV higher:
atom	x (Å)	y (Å)	z (Å)
O1	-2.31	-0.44	-0.02
C2	-1.32	0.35	-0.19
O3	-1.48	1.65	-0.30
C4	0.09	-0.06	-0.33
S5	0.65	-0.03	-2.06
C6	1.06	0.59	0.59
O7	1.92	-0.46	1.27
O8	0.97	-1.45	1.33
C9	0.34	-1.60	0.19
H10	-2.36	1.80	-0.17
H11	0.21	1.35	-2.27
H12	1.63	1.37	0.26
H13	0.37	1.08	1.54
H14	-0.73	-2.11	0.27
H15	0.98	-2.16	-0.55

Relaxed:
atom	x (Å)	y (Å)	z (Å)
O1	-2.28	-0.43	0.03
C2	-1.35	0.30	-0.16
O3	-1.47	1.63	-0.28
C4	0.10	-0.12	-0.28
S5	0.62	0.04	-2.02
C6	1.00	0.63	0.73
O7	1.86	-0.37	1.23
O8	0.93	-1.47	1.44
C9	0.33	-1.57	0.16
H10	-2.41	1.83	-0.21
H11	0.23	1.31	-2.17
H12	1.63	1.38	0.26
H13	0.40	1.06	1.53
H14	-0.60	-2.12	0.28
H15	1.01	-2.09	-0.53

CCC(O)(O)CCC(C)=O

0.58 eV higher:
atom	x (Å)	y (Å)	z (Å)
C1	-2.34	1.36	1.73
C2	-1.30	1.90	0.81
C3	-0.60	0.97	-0.10
O4	0.42	1.58	-0.83
O5	-1.56	0.37	-0.94
C6	0.16	-0.14	0.78
C7	1.35	-0.80	0.14
C8	1.15	-1.66	-1.10
C9	2.30	-2.34	-1.66
O10	-0.02	-1.81	-1.57
H11	-1.87	0.67	2.48
H12	-3.09	0.75	1.13
H13	-2.85	2.09	2.28
H14	-0.54	2.48	1.35
H15	-1.80	2.64	0.11
H16	-0.07	2.14	-1.45
H17	-1.17	-0.49	-1.30
H18	0.50	0.32	1.70
H19	-0.57	-0.94	1.05
H20	1.87	-1.40	0.87
H21	2.08	-0.05	-0.20
H22	2.80	-2.94	-0.92
H23	3.01	-1.63	-2.05
H24	2.04	-3.01	-2.49

Relaxed:
atom	x (Å)	y (Å)	z (Å)
C1	-2.34	1.32	1.74
C2	-1.30	1.93	0.81
C3	-0.58	0.90	-0.06
O4	0.43	1.56	-0.83
O5	-1.55	0.35	-0.91
C6	0.15	-0.15	0.77
C7	1.37	-0.79	0.12
C8	1.11	-1.67	-1.08
C9	2.32	-2.35	-1.67
O10	0.00	-1.83	-1.56
H11	-1.89	0.66	2.47
H12	-3.07	0.75	1.17
H13	-2.87	2.10	2.28
H14	-0.54	2.47	1.37
H15	-1.78	2.63	0.13
H16	-0.04	2.14	-1.44
H17	-1.18	-0.47	-1.27
H18	0.49	0.32	1.69
H19	-0.58	-0.92	1.06
H20	1.90	-1.41	0.85
H21	2.08	-0.03	-0.19
H22	2.83	-2.94	-0.91
H23	3.02	-1.59	-2.03
H24	2.01	-2.98	-2.50

CC(C)/C=C/C=C/CF

Relaxed:
atom	x (Å)	y (Å)	z (Å)
C1	-2.45	1.29	-1.34
C2	-1.86	0.89	0.01
C3	-2.07	2.00	1.04
C4	-0.40	0.58	-0.13
C5	0.17	-0.60	0.16
C6	1.59	-0.86	0.01
C7	2.18	-2.02	0.31
C8	3.64	-2.24	0.18
F9	3.89	-3.30	-0.69
H10	-1.95	2.19	-1.72
H11	-3.51	1.51	-1.25
H12	-2.32	0.50	-2.08
H13	-2.36	-0.02	0.36
H14	-1.68	1.71	2.01
H15	-1.57	2.91	0.73
H16	-3.14	2.22	1.14
H17	0.23	1.39	-0.50
H18	-0.44	-1.41	0.53
H19	2.20	-0.04	-0.38
H20	1.59	-2.85	0.69
H21	4.10	-2.51	1.14
H22	4.14	-1.36	-0.22

0.92 eV higher:
atom	x (Å)	y (Å)	z (Å)
C1	-2.43	1.32	-1.35
C2	-1.86	0.93	-0.01
C3	-2.04	1.97	1.09
C4	-0.39	0.62	-0.09
C5	0.24	-0.57	0.26
C6	1.61	-0.89	-0.01
C7	2.17	-1.99	0.32
C8	3.66	-2.26	0.20
F9	3.98	-3.33	-0.68
H10	-1.96	2.24	-1.68
H11	-3.48	1.60	-1.26
H12	-2.30	0.52	-2.05
H13	-2.37	0.02	0.30
H14	-1.71	1.63	2.05
H15	-1.50	2.96	0.70
H16	-3.16	2.21	1.17
H17	0.25	1.37	-0.47
H18	-0.43	-1.43	0.44
H19	2.20	-0.11	-0.36
H20	1.60	-2.83	0.64
H21	4.08	-2.55	1.10
H22	4.16	-1.43	-0.18

N#CC[C@H](Br)CCO

0.18 eV higher:
atom	x (Å)	y (Å)	z (Å)
N1	0.97	-2.58	2.00
C2	0.40	-1.57	1.99
C3	-0.31	-0.29	1.94
C4	0.00	0.47	0.65
Br5	-0.91	2.19	0.78
C6	-0.44	-0.28	-0.59
C7	-0.04	0.41	-1.88
O8	1.38	0.53	-1.86
H9	-1.38	-0.47	2.02
H10	-0.01	0.30	2.81
H11	1.06	0.72	0.59
H12	0.03	-1.26	-0.57
H13	-1.52	-0.41	-0.58
H14	-0.37	-0.19	-2.73
H15	-0.51	1.39	-1.94
H16	1.63	1.00	-2.56

Relaxed:
atom	x (Å)	y (Å)	z (Å)
N1	0.97	-2.58	2.00
C2	0.40	-1.57	1.99
C3	-0.31	-0.29	1.94
C4	0.00	0.47	0.65
Br5	-0.91	2.19	0.78
C6	-0.44	-0.28	-0.59
C7	-0.04	0.41	-1.88
O8	1.38	0.53	-1.86
H9	-1.38	-0.47	2.02
H10	-0.01	0.30	2.81
H11	1.06	0.72	0.59
H12	0.03	-1.26	-0.57
H13	-1.52	-0.41	-0.58
H14	-0.37	-0.19	-2.73
H15	-0.51	1.39	-1.94
H16	1.65	1.04	-2.63

NCOCOCCl

2.34 eV higher:
atom	x (Å)	y (Å)	z (Å)
N1	-0.72	-2.60	-0.01
C2	0.05	-1.54	0.42
O3	-0.65	-0.31	0.36
C4	-0.14	0.65	0.99
O5	1.08	1.35	0.19
C6	0.67	1.88	-1.03
Cl7	-0.10	3.50	-0.91
H8	-1.61	-2.67	0.53
H9	-0.88	-2.51	-0.99
H10	0.25	-1.70	1.42
H11	0.93	-1.34	-0.23
H12	0.42	0.65	1.81
H13	-0.79	1.61	0.98
H14	-0.16	1.04	-1.63
H15	1.58	1.86	-1.84

Relaxed:
atom	x (Å)	y (Å)	z (Å)
N1	-0.69	-2.58	-0.09
C2	0.07	-1.48	0.39
O3	-0.71	-0.27	0.38
C4	-0.04	0.81	0.94
O5	1.03	1.27	0.12
C6	0.61	1.79	-1.09
Cl7	-0.15	3.41	-0.91
H8	-1.53	-2.71	0.44
H9	-0.95	-2.45	-1.06
H10	0.37	-1.67	1.42
H11	0.95	-1.35	-0.22
H12	0.44	0.54	1.88
H13	-0.77	1.60	1.08
H14	-0.13	1.16	-1.57
H15	1.49	1.93	-1.71

CC(C)(C)[C@](N)(C#N)CC(=O)O

0.52 eV higher:
atom	x (Å)	y (Å)	z (Å)
C1	0.70	-1.22	-1.55
C2	0.87	-0.70	-0.07
C3	2.33	-0.24	0.09
C4	0.54	-1.78	0.86
C5	-0.13	0.53	0.07
N6	0.30	1.60	-0.75
C7	-0.10	0.90	1.53
N8	-0.03	1.23	2.62
C9	-1.58	0.11	-0.27
C10	-2.67	1.00	0.31
O11	-3.59	0.64	0.92
O12	-2.48	2.31	0.01
H13	0.80	-0.42	-2.27
H14	1.47	-1.95	-1.74
H15	-0.23	-1.69	-1.65
H16	2.63	0.47	-0.74
H17	2.43	0.27	1.03
H18	2.99	-1.04	0.06
H19	1.28	-2.61	0.68
H20	0.72	-1.52	1.90
H21	-0.41	-2.20	0.83
H22	-0.42	2.36	-0.69
H23	1.18	2.04	-0.46
H24	-1.79	-0.87	0.08
H25	-1.64	0.14	-1.34
H26	-3.16	2.80	0.43

Relaxed:
atom	x (Å)	y (Å)	z (Å)
C1	0.71	-1.24	-1.54
C2	0.86	-0.69	-0.12
C3	2.29	-0.21	0.08
C4	0.59	-1.81	0.90
C5	-0.12	0.51	0.10
N6	0.27	1.63	-0.76
C7	-0.08	0.90	1.53
N8	-0.04	1.24	2.63
C9	-1.57	0.11	-0.27
C10	-2.65	1.00	0.30
O11	-3.60	0.61	0.91
O12	-2.44	2.31	0.03
H13	0.80	-0.44	-2.27
H14	1.49	-1.98	-1.72
H15	-0.25	-1.74	-1.68
H16	2.60	0.48	-0.71
H17	2.42	0.29	1.04
H18	2.97	-1.06	0.05
H19	1.28	-2.63	0.71
H20	0.74	-1.47	1.92
H21	-0.42	-2.21	0.82
H22	-0.41	2.37	-0.68
H23	1.16	2.00	-0.44
H24	-1.80	-0.89	0.07
H25	-1.64	0.15	-1.36
H26	-3.16	2.79	0.46